Deprotonation enthalpy by substituent, computed (isolated molecules, 298.15 K, machine-learned potential, ±0.5 kcal/mol)

substituent     molecule                     product                          deprotonation enthalpy (kcal/mol)
nitro           CC(C[N+](=O)[O-])S(C)(=O)=O  CC([CH-][N+](=O)[O-])S(C)(=O)=O  335.7
formyl          CC(CC=O)S(C)(=O)=O           CC([CH-]C=O)S(C)(=O)=O           342.5
carboxy         CC(CC(=O)O)S(C)(=O)=O        CC([CH-]C(=O)O)S(C)(=O)=O        347.0
methylsulfonyl  CC(CS(C)(=O)=O)S(C)(=O)=O    CC([CH-]S(C)(=O)=O)S(C)(=O)=O    347.8
cyano           CC(CC#N)S(C)(=O)=O           CC([CH-]C#N)S(C)(=O)=O           351.4